Geometry and vibrations of C=C(/C=C\N)c1ccc(OC)cc1, C11H13NO (calculated, isolated molecules, Å, at the energy minimum)

26
C=C(/C=C\N)c1ccc(OC)cc1 C11H13NO
C -0.793 -0.153 0.189
C 0.573 0.060 0.034
H 2.620 0.951 -1.450
H -2.403 -1.557 0.327
H -2.861 -3.605 -0.556
H 0.110 5.143 -0.987
H -0.272 4.379 1.147
H 0.949 3.765 -1.448
C -1.337 -1.437 0.219
C 1.402 -1.066 -0.064
H 2.472 -0.930 -0.145
C 1.124 1.434 -0.032
C 0.256 3.736 0.456
C -2.301 -4.053 0.267
C -0.496 -2.538 0.103
C 0.455 2.448 0.790
H 1.521 -3.214 -0.098
C 2.183 1.711 -0.817
O -0.913 -3.832 0.122
N 0.694 4.380 -0.690
H -1.455 0.699 0.270
H -2.437 -5.129 0.254
C 0.881 -2.345 -0.032
H 0.042 2.121 1.734
H 2.652 2.684 -0.809
H -2.668 -3.652 1.214

Vibrational wavenumbers, cm⁻¹: 45, 62, 74, 115, 156, 218, 238, 259, 291, 295, 353, 425, 434, 449, 472, 511, 539, 611, 633, 653, 690, 716, 759, 778, 789, 828, 836, 855, 913, 943, 960, 967, 982, 1029, 1075, 1083, 1121, 1132, 1183, 1192, 1195, 1213, 1284, 1306, 1323, 1334, 1336, 1437, 1443, 1471, 1480, 1506, 1518, 1553, 1618, 1638, 1650, 1661, 1703, 3021, 3088, 3150, 3157, 3176, 3184, 3187, 3196, 3206, 3219, 3240, 3534, 3659
Zero-point energy: 136.3 kcal/mol
Entropy at 298.15 K (vibrations below 60 cm^-1 counted as 60): 459.8 J/(mol K)
Rotational constants (GHz): 2.360, 0.348, 0.314